**Deprotonation enthalpy by substituent (calculated, isolated molecules, 298.15 K, machine-learned potential, ±2 kJ/mol)**

| substituent | molecule | product | deprotonation enthalpy (kJ/mol) |
| --- | --- | --- | --- |
| methylsulfonyl | C=Cc1cccc2cc(S(C)(=O)=O)[nH]c12 | C=Cc1cccc2cc(S(C)(=O)=O)[n-]c12 | 1382 |
| trifluoromethyl | C=Cc1cccc2cc(C(F)(F)F)[nH]c12 | C=Cc1cccc2cc(C(F)(F)F)[n-]c12 | 1398 |
| fluoro | C=Cc1cccc2cc(F)[nH]c12 | C=Cc1cccc2cc(F)[n-]c12 | 1403 |
| formyl | C=Cc1cccc2cc(C=O)[nH]c12 | C=Cc1cccc2cc(C=O)[n-]c12 | 1413 |
| methylthio | C=Cc1cccc2cc(SC)[nH]c12 | C=Cc1cccc2cc(SC)[n-]c12 | 1424 |
| ethynyl | C#Cc1cc2cccc(C=C)c2[nH]1 | C#Cc1cc2cccc(C=C)c2[n-]1 | 1424 |
| methoxy | C=Cc1cccc2cc(OC)[nH]c12 | C=Cc1cccc2cc(OC)[n-]c12 | 1431 |
| cyclopropyl | C=Cc1cccc2cc(C3CC3)[nH]c12 | C=Cc1cccc2cc(C3CC3)[n-]c12 | 1436 |
| tert-butyl | C=Cc1cccc2cc(C(C)(C)C)[nH]c12 | C=Cc1cccc2cc(C(C)(C)C)[n-]c12 | 1439 |
| isopropyl | C=Cc1cccc2cc(C(C)C)[nH]c12 | C=Cc1cccc2cc(C(C)C)[n-]c12 | 1442 |
| H | C=Cc1cccc2cc[nH]c12 | C=Cc1cccc2cc[n-]c12 | 1445 |
| methyl | C=Cc1cccc2cc(C)[nH]c12 | C=Cc1cccc2cc(C)[n-]c12 | 1449 |